Conformers (calculated, gas phase, atoms numbered as in the SMILES, hydrogens last, from a machine-learned potential, ±0.4 kJ/mol)

CC[C@]1(S(=O)(=O)Nc2[nH]nnc2C#COC)OC[C@@H]1Cl:

{"conformer": "1", "shape": "C1-C2-C3-S4 -56°; C2-C3-S4-O5 -53°; C3-S4-N7-C8 72°; S4-N7-C8-N9 36°; hydrogen bond N9-H···O5 2.27 Å", "energy_above_the_lowest_kj_per_mol": 0.0}
{"conformer": "2", "shape": "C1-C2-C3-S4 60°; C2-C3-S4-O5 168°; C3-S4-N7-C8 -73°; S4-N7-C8-N9 -43°; hydrogen bond N9-H···O5 2.25 Å", "energy_above_the_lowest_kj_per_mol": 0.4}
{"conformer": "3", "shape": "C1-C2-C3-S4 -58°; C2-C3-S4-O5 -163°; C3-S4-N7-C8 -63°; S4-N7-C8-N9 -50°", "energy_above_the_lowest_kj_per_mol": 2.6}
{"conformer": "4", "shape": "C1-C2-C3-S4 -61°; C2-C3-S4-O5 -170°; C3-S4-N7-C8 -94°; S4-N7-C8-N9 56°; hydrogen bond N9-H···O17 2.03 Å", "energy_above_the_lowest_kj_per_mol": 4.6}
{"conformer": "5", "shape": "C1-C2-C3-S4 156°; C2-C3-S4-O5 47°; C3-S4-N7-C8 -96°; S4-N7-C8-N9 61°; hydrogen bond N9-H···O17 2.05 Å", "energy_above_the_lowest_kj_per_mol": 5.3}

CC[C@]1(S(C)(=O)=O)CCC[C@H]2CC[C@H]21:

{"conformer": "1", "shape": "C1-C2-C3-S4 81°; C2-C3-S4-C5 -178°; C2 on C3 axial; S4 on C3 equatorial; C12 on C11 axial; C13 on C14 axial", "energy_above_the_lowest_kj_per_mol": 0.0}
{"conformer": "2", "shape": "C1-C2-C3-S4 -54°; C2-C3-S4-C5 -47°; C2 on C3 axial; S4 on C3 equatorial; C12 on C11 axial; C13 on C14 axial", "energy_above_the_lowest_kj_per_mol": 1.2}
{"conformer": "3", "shape": "C1-C2-C3-S4 -54°; C2-C3-S4-C5 -161°; C2 on C3 axial; S4 on C3 equatorial; C12 on C11 axial; C13 on C14 axial", "energy_above_the_lowest_kj_per_mol": 2.8}
{"conformer": "4", "shape": "C1-C2-C3-S4 -168°; C2-C3-S4-C5 -53°", "energy_above_the_lowest_kj_per_mol": 6.0}
{"conformer": "5", "shape": "C1-C2-C3-S4 175°; C2-C3-S4-C5 65°", "energy_above_the_lowest_kj_per_mol": 6.7}

CC[C@]1(S(C)(=O)=O)CCC[C@@H]2CC[C@H]21:

{"conformer": "1", "shape": "C1-C2-C3-S4 -61°; C2-C3-S4-C5 -46°; C2 on C3 equatorial; S4 on C3 axial; C12 on C11 equatorial; C13 on C14 equatorial", "energy_above_the_lowest_kj_per_mol": 0.0}
{"conformer": "2", "shape": "C1-C2-C3-S4 166°; C2-C3-S4-C5 48°; C2 on C3 equatorial; S4 on C3 axial; C12 on C11 equatorial; C13 on C14 equatorial", "energy_above_the_lowest_kj_per_mol": 3.2}
{"conformer": "3", "shape": "C1-C2-C3-S4 63°; C2-C3-S4-C5 -85°; C2 on C3 equatorial; S4 on C3 axial; C12 on C11 equatorial; C13 on C14 equatorial", "energy_above_the_lowest_kj_per_mol": 5.8}
{"conformer": "4", "shape": "C1-C2-C3-S4 165°; C2-C3-S4-C5 52°", "energy_above_the_lowest_kj_per_mol": 7.2}
{"conformer": "5", "shape": "C1-C2-C3-S4 93°; C2-C3-S4-C5 -56°; C2 on C3 equatorial; S4 on C3 axial; C12 on C11 equatorial; C13 on C14 equatorial", "energy_above_the_lowest_kj_per_mol": 9.0}